**Calculated isomers (isolated molecules, 298.15 K, ±1 kJ/mol)**

C11H20BrN:

isomer: enthalpy above the lowest of these (kJ/mol)
CN(C)[C@@H]1CCC[C@@H]2[C@H](C1)C[C@@H]2Br: 12
CN(C)[C@@H]1CCC[C@@H]2[C@H](C1)C[C@H]2Br: 10
CN(C)[C@@H]1CCC[C@@H]2[C@@H](C1)C[C@@H]2Br: 10
CN(C)[C@@H]1CCC[C@H]2[C@@H](C1)C[C@@H]2Br: 0

C10H12F3N:

C=C[C@@H](CC#N)C[C@H](C=C)C(F)(F)F: 4
C=C[C@@H](CC#N)C[C@@H](C=C)C(F)(F)F: 0

C12H15FN6O:

COc1cncc2c1N[C@@H]([C@H](CN)n1cnc(F)n1)C2: 3
COc1cncc2c1N[C@@H]([C@@H](CN)n1cnc(F)n1)C2: 0